## Computed conformers (gas phase, atoms numbered as in the SMILES, hydrogens last, ±0.004 eV)

### O=[N+]([O-])c1cn[nH]c1NNC(F)F

conformer	shape	relative energy (eV)
1	O1-N2-C4-C5 177°; N7-C8-N9-N10 -22°; C8-N9-N10-C11 143°; N9-N10-C11-F12 -178°; hydrogen bond N9-H···O1 2.15 Å	0.000
2	O1-N2-C4-C5 178°; N7-C8-N9-N10 -22°; C8-N9-N10-C11 -99°; N9-N10-C11-F12 -61°; hydrogen bond N9-H···O1 2.16 Å	0.010
3	O1-N2-C4-C5 -179°; N7-C8-N9-N10 36°; C8-N9-N10-C11 -96°; N9-N10-C11-F12 -172°; hydrogen bond N9-H···O1 2.09 Å	0.039
4	O1-N2-C4-C5 -178°; N7-C8-N9-N10 24°; C8-N9-N10-C11 -128°; N9-N10-C11-F12 79°; hydrogen bond N9-H···O1 2.12 Å	0.085
5	O1-N2-C4-C5 3°; N7-C8-N9-N10 22°; C8-N9-N10-C11 96°; N9-N10-C11-F12 -74°; hydrogen bond N9-H···O3 2.11 Å	0.088

### O=[N+]([O-])c1cnc(OC(F)(F)F)cn1

conformer	shape	relative energy (eV)
1	O1-N2-C4-C5 1°; N6-C7-O8-C9 -1°; C7-O8-C9-F10 -61°	0.000
2	O1-N2-C4-C5 0°; N6-C7-O8-C9 -180°; C7-O8-C9-F10 179°	0.077

### O=[N+]([O-])c1cnc(O[C@]23CCNC[C@H]2CCC[C@H]2CCC[C@H]23)o1

conformer	shape	relative energy (eV)
1	O1-N2-C4-C5 0°; N6-C7-O8-C9 -3°; C7-O8-C9-C10 179°; O8 on C9 axial; C22 on C9 equatorial; C15 on C14 axial	0.000
2	O1-N2-C4-C5 0°; N6-C7-O8-C9 -6°; C7-O8-C9-C10 -180°; O8 on C9 axial; C22 on C9 equatorial; C15 on C14 axial	0.037
3	O1-N2-C4-C5 178°; N6-C7-O8-C9 -171°; C7-O8-C9-C10 174°; O8 on C9 axial; C22 on C9 equatorial; C15 on C14 axial	0.104
4	O1-N2-C4-C5 -179°; N6-C7-O8-C9 -3°; C7-O8-C9-C10 -36°; O8 on C9 axial; C22 on C9 equatorial; C15 on C14 axial	0.159

### O=[N+]([O-])c1cnc(O[C@]23CCNC[C@H]2CCC[C@@H]2CCC[C@H]23)o1

conformer	shape	relative energy (eV)
1	O1-N2-C4-C5 -179°; N6-C7-O8-C9 -3°; C7-O8-C9-C10 -177°; O8 on C9 axial; C22 on C9 equatorial; C15 on C14 axial	0.000
2	O1-N2-C4-C5 0°; N6-C7-O8-C9 1°; C7-O8-C9-C10 -179°; O8 on C9 axial; C22 on C9 equatorial; C15 on C14 axial	0.013
3	O1-N2-C4-C5 -180°; N6-C7-O8-C9 2°; C7-O8-C9-C10 175°; O8 on C9 axial; C22 on C9 equatorial; C15 on C14 axial	0.097
4	O1-N2-C4-C5 -180°; N6-C7-O8-C9 178°; C7-O8-C9-C10 -177°; O8 on C9 axial; C22 on C9 equatorial; C15 on C14 axial	0.103